# Calculated enthalpies of isomers (gas phase, 298.15 K)

## C11H11N (±0.9 kJ/mol)

isomer                       relative enthalpy (kJ/mol)
N#C[C@@H]1C[C@@H]1Cc1ccccc1  0
N#C[C@@H]1C[C@H]1Cc1ccccc1   1

## C14H21F3N4O2S (±4 kJ/mol)

isomer                                                      relative enthalpy (kJ/mol)
FC(F)(F)O[C@@H]1C[C@@H](CCCc2cn[nH]n2)OCS[C@H]2CCN[C@@H]21  0
CN(c1cc(S)nnn1)[C@@H]1CCCCC[C@]1(CCO)OC(F)(F)F              80

## C6H9BrO (±0.8 kJ/mol)

isomer         relative enthalpy (kJ/mol)
C=CCOC/C=C\Br  0
C=CCOC/C=C/Br  2

## C11H8BrN (±2 kJ/mol)

isomer                     relative enthalpy (kJ/mol)
Brc1ccc(-c2ccncc2)cc1      0
Brc1cncc(-c2ccccc2)c1      4
Brc1ccncc1-c1ccccc1        10
C=Cc1ccc2ccc(Br)nc2c1      21
C=C(/C=C/Br)c1ccc(C#N)cc1  115